# Reaction energies, computed (isolated molecules, 298.15 K, from a machine-learned potential, ±3 kJ/mol)

{"reaction": "CC1CCCC1C=O + methane, C = formaldehyde, C=O + CC1CCCC1C", "type": "exchange of groups with methane", "delta_h_kj_per_mol": 44}
{"reaction": "CC1CCCC1C=O + methanol, CO = COC(O)C1CCCC1C", "type": "addition of methanol to the carbonyl group", "delta_h_kj_per_mol": -51}
{"reaction": "CC1CCCC1C=O + hydroxylamine, NO = CC1CCCC1C=NO + water, O", "type": "oxime formation", "delta_h_kj_per_mol": -56}
{"reaction": "CC1CCCC1C=O + methylamine, CN = CN=CC1CCCC1C + water, O", "type": "imine formation with methylamine", "delta_h_kj_per_mol": -22}
{"reaction": "Oc1cc2cccc(Cl)c2[nH]1 + nitric acid, O[N+](=O)[O-] = O=[N+]([O-])c1c(O)[nH]c2c(Cl)cccc12 + water, O", "type": "nitration of the aromatic ring with nitric acid", "delta_h_kj_per_mol": -161}
{"reaction": "Oc1cc2cccc(Cl)c2[nH]1 + nitric acid, O[N+](=O)[O-] = O=[N+]([O-])c1cc(Cl)c2[nH]c(O)cc2c1 + water, O", "type": "nitration of the aromatic ring with nitric acid", "delta_h_kj_per_mol": -131}
{"reaction": "Oc1cc2cccc(Cl)c2[nH]1 + chlorine, ClCl = Oc1cc2c(Cl)ccc(Cl)c2[nH]1 + hydrogen chloride, Cl", "type": "chlorination of the aromatic ring", "delta_h_kj_per_mol": -125}
{"reaction": "Oc1cc2cccc(Cl)c2[nH]1 + chlorine, ClCl = Oc1cc2ccc(Cl)c(Cl)c2[nH]1 + hydrogen chloride, Cl", "type": "chlorination of the aromatic ring", "delta_h_kj_per_mol": -115}
{"reaction": "CCc1cnnnc1 + nitric acid, O[N+](=O)[O-] = CCc1cnnnc1[N+](=O)[O-] + water, O", "type": "nitration of the aromatic ring with nitric acid", "delta_h_kj_per_mol": -98}
{"reaction": "CCc1cnnnc1 + chlorine, ClCl = CCc1cnnnc1Cl + hydrogen chloride, Cl", "type": "chlorination of the aromatic ring", "delta_h_kj_per_mol": -125}
{"reaction": "CCc1cnnnc1 + methane, C = ethane, CC + Cc1cnnnc1", "type": "exchange of groups with methane", "delta_h_kj_per_mol": 11}
{"reaction": "CCc1cnnnc1 + chlorine, ClCl = CC(Cl)c1cnnnc1 + hydrogen chloride, Cl", "type": "chlorination of a saturated carbon", "delta_h_kj_per_mol": -117}
{"reaction": "Fc1cc(F)[nH]n1 + nitric acid, O[N+](=O)[O-] = O=[N+]([O-])c1c(F)n[nH]c1F + water, O", "type": "nitration of the aromatic ring with nitric acid", "delta_h_kj_per_mol": -83}
{"reaction": "Fc1cc(F)[nH]n1 + chlorine, ClCl = Fc1n[nH]c(F)c1Cl + hydrogen chloride, Cl", "type": "chlorination of the aromatic ring", "delta_h_kj_per_mol": -92}
{"reaction": "CC(C)(C)C1CCNCC1 + chlorine, ClCl = CC(C)(C)C1CCNC(Cl)C1 + hydrogen chloride, Cl", "type": "chlorination of a saturated carbon", "delta_h_kj_per_mol": -158}
{"reaction": "CC(C)(C)C1CCNCC1 + methane, C = ethane, CC + CC(C)C1CCNCC1", "type": "exchange of groups with methane", "delta_h_kj_per_mol": 13}
{"reaction": "CC(C)(C)C1CCNCC1 + chlorine, ClCl = CC(C)(CCl)C1CCNCC1 + hydrogen chloride, Cl", "type": "chlorination of a saturated carbon", "delta_h_kj_per_mol": -122}
{"reaction": "CC(C)(C)C1CCNCC1 + methane, C = isobutane, CC(C)C + CC1CCNCC1", "type": "exchange of groups with methane", "delta_h_kj_per_mol": 6}
{"reaction": "CCc1ccnc(C(=O)OC)n1 + chlorine, ClCl = COC(=O)c1nccc(CCCl)n1 + hydrogen chloride, Cl", "type": "chlorination of a saturated carbon", "delta_h_kj_per_mol": -120}
{"reaction": "CCc1ccnc(C(=O)OC)n1 + methane, C = CCc1ccnc(C)n1 + methyl formate, COC=O", "type": "exchange of groups with methane", "delta_h_kj_per_mol": 2}
{"reaction": "CCc1ccnc(C(=O)OC)n1 + water, O = CCc1ccnc(C(=O)O)n1 + methanol, CO", "type": "hydrolysis of the C(=O)-O bond", "delta_h_kj_per_mol": 10}
{"reaction": "CCc1ccnc(C(=O)OC)n1 + chlorine, ClCl = CCc1nc(C(=O)OC)ncc1Cl + hydrogen chloride, Cl", "type": "chlorination of the aromatic ring", "delta_h_kj_per_mol": -116}
{"reaction": "N=C(CCl)c1ccccc1 + nitric acid, O[N+](=O)[O-] = N=C(CCl)c1ccc([N+](=O)[O-])cc1 + water, O", "type": "nitration of the aromatic ring with nitric acid", "delta_h_kj_per_mol": -124}
{"reaction": "N=C(CCl)c1ccccc1 + chlorine, ClCl = N=C(CCl)c1ccccc1Cl + hydrogen chloride, Cl", "type": "chlorination of the aromatic ring", "delta_h_kj_per_mol": -110}
{"reaction": "N=C(CCl)c1ccccc1 + chlorine, ClCl = N=C(c1ccccc1)C(Cl)Cl + hydrogen chloride, Cl", "type": "chlorination of a saturated carbon", "delta_h_kj_per_mol": -100}
{"reaction": "N=C(CCl)c1ccccc1 + water, O = N=C(CO)c1ccccc1 + hydrogen chloride, Cl", "type": "exchange of chlorine for hydroxyl", "delta_h_kj_per_mol": 14}
{"reaction": "COC1CC(=O)N(c2ccccc2)C1 + chlorine, ClCl = COC1CC(=O)N(c2ccccc2)C1Cl + hydrogen chloride, Cl", "type": "chlorination of a saturated carbon", "delta_h_kj_per_mol": -134}
{"reaction": "COC1CC(=O)N(c2ccccc2)C1 + chlorine, ClCl = COC1CC(=O)N(c2cccc(Cl)c2)C1 + hydrogen chloride, Cl", "type": "chlorination of the aromatic ring", "delta_h_kj_per_mol": -124}
{"reaction": "COC1CC(=O)N(c2ccccc2)C1 + chlorine, ClCl = O=C1CC(OCCl)CN1c1ccccc1 + hydrogen chloride, Cl", "type": "chlorination of a saturated carbon", "delta_h_kj_per_mol": -134}
{"reaction": "COC1CC(=O)N(c2ccccc2)C1 + nitric acid, O[N+](=O)[O-] = COC1CC(=O)N(c2ccccc2[N+](=O)[O-])C1 + water, O", "type": "nitration of the aromatic ring with nitric acid", "delta_h_kj_per_mol": -109}